## Conformers of CC(=O)[C@H]1CCC[C@H]([N+](=O)[O-])O1 (computed, isolated molecules, atoms numbered as in the SMILES, hydrogens last, machine-learned potential, ±0.4 kJ/mol)

{"conformer": "1", "shape": "C1-C2-C4-C5 -146°; C7-C8-N9-O10 -123°; C2 on C4 equatorial; N9 on C8 axial", "energy_above_the_lowest_kj_per_mol": 0.0}
{"conformer": "2", "shape": "C1-C2-C4-C5 85°; C7-C8-N9-O10 -117°; C2 on C4 equatorial; N9 on C8 axial", "energy_above_the_lowest_kj_per_mol": 10.3}
{"conformer": "3", "shape": "C1-C2-C4-C5 -158°; C7-C8-N9-O10 72°", "energy_above_the_lowest_kj_per_mol": 12.1}
{"conformer": "4", "shape": "C1-C2-C4-C5 81°; C7-C8-N9-O10 -99°; C2 on C4 axial; N9 on C8 equatorial", "energy_above_the_lowest_kj_per_mol": 19.7}